Conformers of S[C@@H]1C[C@@]23CCCCCC[C@H]2CCC[C@@H]3O1 (calculated, isolated molecules, atoms numbered as in the SMILES, hydrogens last, ±0.1 kcal/mol)

conformer: shape; ΔE (kcal/mol)
1: H17-S1-C2-C3 -177°; 0.00
2: H17-S1-C2-C3 50°; 0.57
3: H17-S1-C2-C3 -176°; 0.96
4: H17-S1-C2-C3 51°; 1.81
5: H17-S1-C2-C3 -176°; 4.24